Calculated bond strengths (isolated molecules, 298.15 K, ±2 kJ/mol)

CC(=O)OCc1cccc(C#N)c1

bond,radicals formed,bond dissociation enthalpy (kJ/mol)
C-C,CC(=O)OCc1c[c]ccc1 + [C]#N,559
C-H,CC(=O)OCc1[c]c(C#N)ccc1 + [H] (hydrogen atom),480
C-H,CC(=O)OCc1cc[c]c(C#N)c1 + [H] (hydrogen atom),480
C-H,CC(=O)OCc1[c]ccc(C#N)c1 + [H] (hydrogen atom),475
C-H,CC(=O)OCc1c[c]cc(C#N)c1 + [H] (hydrogen atom),475
C-C,[CH2]OC(C)=O + N#Cc1c[c]ccc1,429
C-O,C[C]=O (acetyl radical) + N#Cc1cccc(C[O])c1,418
C-H,[CH2]C(=O)OCc1cccc(C#N)c1 + [H] (hydrogen atom),412
C-C,[CH3] (methyl radical) + N#Cc1cccc(CO[C]=O)c1,397
C-H,CC(=O)O[CH]c1cccc(C#N)c1 + [H] (hydrogen atom),361
C-O,CC([O])=O + [CH2]c1cccc(C#N)c1,319

C#CCN(C(=O)O)c1ccc(C(F)(F)F)cc1

bond,radicals formed,bond dissociation enthalpy (kJ/mol)
C-H,[C]#CCN(C(=O)O)c1ccc(C(F)(F)F)cc1 + [H] (hydrogen atom),559
C-F,C#CCN(C(=O)O)c1ccc([C](F)F)cc1 + [F] (fluorine atom),498
C-C,[C]#C + [CH2]N(C(=O)O)c1ccc(C(F)(F)F)cc1,488
C-H,C#CCN(C(=O)O)c1c[c]c(C(F)(F)F)cc1 + [H] (hydrogen atom),478
C-H,C#CCN(C(=O)O)c1[c]cc(C(F)(F)F)cc1 + [H] (hydrogen atom),475
C-C,C#CCN(C(=O)O)c1cc[c]cc1 + F[C](F)F,464
O-H,C#CCN(C([O])=O)c1ccc(C(F)(F)F)cc1 + [H] (hydrogen atom),453
C-O,C#CCN([C]=O)c1ccc(C(F)(F)F)cc1 + [OH] (hydroxyl radical),445
C-N,C#CC[N]C(=O)O + FC(F)(F)c1cc[c]cc1,441
C-N,C#CC[N]c1ccc(C(F)(F)F)cc1 + O=[C]O,359
C-H,C#C[CH]N(C(=O)O)c1ccc(C(F)(F)F)cc1 + [H] (hydrogen atom),349
C-N,C#C[CH2] + O=C(O)[N]c1ccc(C(F)(F)F)cc1,287

COc1ccc(CC(=N)c2ccco2)cc1

bond,radicals formed,bond dissociation enthalpy (kJ/mol)
C-H,COc1ccc(CC(=N)c2c[c]co2)cc1 + [H] (hydrogen atom),502
C-H,COc1ccc(CC(=N)c2[c]cco2)cc1 + [H] (hydrogen atom),501
C-H,COc1ccc(CC(=N)c2cc[c]o2)cc1 + [H] (hydrogen atom),501
C-C,COc1ccc(C[C]=N)cc1 + [c]1ccco1,476
C-H,COc1[c]cc(CC(=N)c2ccco2)cc1 + [H] (hydrogen atom),470
C-H,COc1c[c]c(CC(=N)c2ccco2)cc1 + [H] (hydrogen atom),470
C-O,C[O] (methoxy radical) + N=C(Cc1cc[c]cc1)c1ccco1,426
C-H,[CH2]Oc1ccc(CC(=N)c2ccco2)cc1 + [H] (hydrogen atom),408
C-C,COc1cc[c]cc1 + [CH2]C(=N)c1ccco1,401
N-H,COc1ccc(CC(=[N])c2ccco2)cc1 + [H] (hydrogen atom),391
C-H,COc1ccc([CH]C(=N)c2ccco2)cc1 + [H] (hydrogen atom),346
C-C,[CH2]c1ccc(OC)cc1 + N=[C]c1ccco1,329
C-O,[CH3] (methyl radical) + N=C(Cc1ccc([O])cc1)c1ccco1,268

[N-]=[N+]=NC(=O)CC(=O)NCCN

bond,radicals formed,bond dissociation enthalpy (kJ/mol)
N-H,[N-]=[N+]=NC(=O)CC(=O)[N]CCN + [H] (hydrogen atom),458
N-H,[N-]=[N+]=NC(=O)CC(=O)NCC[NH] + [H] (hydrogen atom),419
C-N,[N-]=[N+]=NC(=O)CC([NH])=O + [CH2]CN,416
C-N,[N-]=[N+]=NC(=O)C[C]=O + [NH]CCN,415
C-H,[N-]=[N+]=NC(=O)CC(=O)N[CH]CN + [H] (hydrogen atom),392
C-H,[N-]=[N+]=NC(=O)CC(=O)NC[CH]N + [H] (hydrogen atom),391
C-H,[N-]=[N+]=NC(=O)[CH]C(=O)NCCN + [H] (hydrogen atom),383
C-N,[CH2]CNC(=O)CC(=O)N=[N+]=[N-] + [NH2] (amino radical),364
C-C,[N-]=[N+]=N[C]=O + [CH2]C(=O)NCCN,357
C-C,[CH2]C(=O)N=[N+]=[N-] + NCCN[C]=O,342
C-N,[N]=[N+]=[N-] + NCCNC(=O)C[C]=O,327
C-C,[CH2]NC(=O)CC(=O)N=[N+]=[N-] + [CH2]N,320

COC(=O)COCC1CC1

bond,radicals formed,bond dissociation enthalpy (kJ/mol)
C-H,COC(=O)COCC1[CH]C1 + [H] (hydrogen atom),455
C-H,COC(=O)COC[C]1CC1 + [H] (hydrogen atom),449
C-H,[CH2]OC(=O)COCC1CC1 + [H] (hydrogen atom),417
C-O,C[O] (methoxy radical) + O=[C]COCC1CC1,414
C-C,[CH2]OCC(=O)OC + [CH]1CC1,405
C-H,COC(=O)CO[CH]C1CC1 + [H] (hydrogen atom),395
C-O,[CH3] (methyl radical) + [O]C(=O)COCC1CC1,369
C-C,CO[C]=O + [CH2]OCC1CC1,367
C-H,COC(=O)[CH]OCC1CC1 + [H] (hydrogen atom),367
C-O,COC(=O)C[O] + [CH2]C1CC1,354
C-O,[CH2]C(=O)OC + [O]CC1CC1,330

C#Cc1c[nH]c(C(=O)O)n1

bond,radicals formed,bond dissociation enthalpy (kJ/mol)
C-C,[C]#C + O=C(O)c1n[c]c[nH]1,604
C-H,[C]#Cc1c[nH]c(C(=O)O)n1 + [H] (hydrogen atom),547
C-H,C#Cc1[c][nH]c(C(=O)O)n1 + [H] (hydrogen atom),510
O-H,C#Cc1c[nH]c(C([O])=O)n1 + [H] (hydrogen atom),477
C-C,C#Cc1c[nH][c]n1 + O=[C]O,472
C-O,C#Cc1c[nH]c([C]=O)n1 + [OH] (hydroxyl radical),471
N-H,C#CC1=C[N]C(C(=O)O)=N1 + [H] (hydrogen atom),419

OB(O)C1CCCCC1 (dihydroxyborylcyclohexane)

bond,radicals formed,bond dissociation enthalpy (kJ/mol)
B-O,[OH] (hydroxyl radical) + O[B]C1CCCCC1,622
O-H,[O]B(O)C1CCCCC1 + [H] (hydrogen atom),471
C-B,O[B]O + [CH]1CCCCC1,418
C-H,OB(O)C1C[CH]CCC1 + [H] (hydrogen atom),415
C-H,OB(O)C1CC[CH]CC1 + [H] (hydrogen atom),414
C-H,OB(O)C1[CH]CCCC1 + [H] (hydrogen atom),410
C-H,OB(O)[C]1CCCCC1 + [H] (hydrogen atom),378

CS(=O)CCCC#N

bond,radicals formed,bond dissociation enthalpy (kJ/mol)
C-C,[CH2]CCS(C)=O + [C]#N,508
C-H,[CH2]S(=O)CCCC#N + [H] (hydrogen atom),425
C-H,CS(=O)[CH]CCC#N + [H] (hydrogen atom),415
C-H,CS(=O)C[CH]CC#N + [H] (hydrogen atom),412
C-H,CS(=O)CC[CH]C#N + [H] (hydrogen atom),391
C-C,[CH2]S(C)=O + [CH2]CC#N,382
C-C,[CH2]CS(C)=O + [CH2]C#N,344
C-S,C[S]=O + [CH2]CCC#N,229
C-S,[CH3] (methyl radical) + N#CCCC[S]=O,229